Calculated geometry (gas phase, Å, at the energy minimum):

45
C15H28OS
H -0.82 -1.56 -0.96
H 3.07 0.22 0.37
C -0.74 0.93 0.48
C -0.98 0.59 -1.00
C -0.54 0.05 4.67
H 1.56 0.23 -1.35
H -1.13 -0.73 4.19
H -1.18 0.61 5.34
C -2.18 -0.92 -3.24
H 3.59 1.24 2.90
C -2.83 0.35 -2.72
H 0.63 1.77 4.08
H -3.91 0.31 -2.86
C 1.96 -1.68 -2.17
H -1.54 1.60 0.77
H -2.92 1.51 -0.91
C 1.48 -1.23 0.24
C 1.17 -0.78 -1.21
H -0.25 -1.84 -3.35
C -0.34 -0.73 -1.50
C 2.34 -0.24 1.03
H 0.25 -0.42 5.24
H 3.01 -1.70 -1.87
H -0.55 1.40 -1.61
H 1.91 -1.35 -3.20
H 0.57 -1.43 0.79
H 1.14 1.91 -0.07
C -0.68 -0.91 -2.98
H -2.46 1.20 -3.31
H 1.59 -2.71 -2.12
H 0.36 2.58 1.32
H 2.01 -2.18 0.19
S 2.73 2.12 2.38
H -2.62 -1.78 -2.72
H -0.87 0.04 1.09
C 0.59 1.64 0.83
H 2.89 -0.77 1.81
O 0.88 0.19 2.79
H -2.38 -1.06 -4.30
C -2.49 0.57 -1.26
C 0.04 0.98 3.62
H -0.22 -0.10 -3.56
H -0.75 1.44 3.04
C 1.55 0.85 1.74
H -2.94 -0.23 -0.65
SMILES: CCO[C@]1(S)CC[C@@H]2CCCC[C@H]2[C@H](C)CC1

20
C7H9NO3
H -0.99 -2.44 -2.65
H 2.20 -0.61 -0.75
C -0.96 1.69 2.28
C 0.22 1.51 3.18
H -1.81 1.13 0.50
H -0.81 -0.95 -3.55
C -0.04 0.16 0.52
H 2.37 -1.54 -2.35
C 1.74 -1.07 -1.61
H 0.48 -2.17 -3.61
H 0.35 0.46 3.44
H 1.14 1.81 2.67
O -1.91 2.38 2.55
N -0.97 1.01 1.05
C 0.41 -1.06 -1.78
O 1.00 -0.18 1.05
C -0.26 -1.69 -2.97
O -1.68 -0.19 -1.15
C -0.51 -0.37 -0.86
H 0.06 2.11 4.06
SMILES: C=C(C)C(=O)C(=O)NC(C)=O